Enthalpies of homolysis, calculated (isolated molecules, 298.15 K, ±2 kJ/mol):

O=C(O)C1CC=CCC1:

bond: radicals formed | enthalpy of homolysis (kJ/mol)
C-H: O=C(O)C1C[CH]C=CC1 + hydrogen atom, [H] | 352
C-H: O=C(O)C1[CH]C=CCC1 + hydrogen atom, [H] | 354
C-H: O=C(O)[C]1CC=CCC1 + hydrogen atom, [H] | 378
C-C: O=[C]O + [CH]1CC=CCC1 | 384
C-H: O=C(O)C1[CH]CC=CC1 + hydrogen atom, [H] | 417
O-H: [O]C(=O)C1CC=CCC1 + hydrogen atom, [H] | 456
C-O: O=[C]C1CC=CCC1 + hydroxyl radical, [OH] | 457
C-H: O=C(O)C1C[C]=CCC1 + hydrogen atom, [H] | 459
C-H: O=C(O)C1CC=[C]CC1 + hydrogen atom, [H] | 459

C=C(C)CNC(=O)C(N)F:

C-H: C=C(C)[CH]NC(=O)C(N)F + hydrogen atom, [H] | 342
C-N: [CH2]C(=C)C + [NH]C(=O)C(N)F | 355
C-C: C=C(C)CN[C]=O + N[CH]F | 359
C-N: C=C(C)CNC(=O)[CH]F + amino radical, [NH2] | 370
C-H: C=C(C)CNC(=O)[C](N)F + hydrogen atom, [H] | 371
C-H: [CH2]C(=C)CNC(=O)C(N)F + hydrogen atom, [H] | 373
C-C: C=[C]C + [CH2]NC(=O)C(N)F | 386
C-N: C=C(C)C[NH] + NC(F)[C]=O | 417
N-H: C=C(C)CNC(=O)C([NH])F + hydrogen atom, [H] | 425
C-C: C=[C]CNC(=O)C(N)F + methyl radical, [CH3] | 425
C-F: C=C(C)CNC(=O)[CH]N + fluorine atom, [F] | 438
N-H: C=C(C)C[N]C(=O)C(N)F + hydrogen atom, [H] | 456
C-H: [CH]=C(C)CNC(=O)C(N)F + hydrogen atom, [H] | 469

Cc1ccc(C2C=CCCC2OC(F)(F)F)cc1:

C-H: Cc1ccc([C]2C=CCCC2OC(F)(F)F)cc1 + hydrogen atom, [H] | 332
C-H: Cc1ccc(C2C=C[CH]CC2OC(F)(F)F)cc1 + hydrogen atom, [H] | 353
C-C: Cc1cc[c]cc1 + FC(F)(F)OC1[CH]C=CCC1 | 372
C-H: [CH2]c1ccc(C2C=CCCC2OC(F)(F)F)cc1 + hydrogen atom, [H] | 374
C-H: Cc1ccc(C2C=CCC[C]2OC(F)(F)F)cc1 + hydrogen atom, [H] | 419
C-H: Cc1ccc(C2C=CC[CH]C2OC(F)(F)F)cc1 + hydrogen atom, [H] | 420
C-O: Cc1ccc(C2[CH]CCC=C2)cc1 + [O]C(F)(F)F | 424
C-C: methyl radical, [CH3] + FC(F)(F)OC1CCC=CC1c1cc[c]cc1 | 433
C-O: Cc1ccc(C2C=CCCC2[O])cc1 + F[C](F)F | 444
C-H: Cc1ccc(C2C=[C]CCC2OC(F)(F)F)cc1 + hydrogen atom, [H] | 460
C-H: Cc1ccc(C2[C]=CCCC2OC(F)(F)F)cc1 + hydrogen atom, [H] | 463
C-H: Cc1[c]cc(C2C=CCCC2OC(F)(F)F)cc1 + hydrogen atom, [H] | 470
C-H: Cc1c[c]c(C2C=CCCC2OC(F)(F)F)cc1 + hydrogen atom, [H] | 471
C-F: Cc1ccc(C2C=CCCC2O[C](F)F)cc1 + fluorine atom, [F] | 536

CC(=O)OC(C)C=O:

C-O: CC([O])=O + C[CH]C=O | 327
C-C: C[CH]OC(C)=O + formyl radical, [CH]=O | 336
C-C: CC(=O)O[CH]C=O + methyl radical, [CH3] | 337
C-H: C[C](C=O)OC(C)=O + hydrogen atom, [H] | 368
C-H: CC(=O)OC(C)[C]=O + hydrogen atom, [H] | 375
C-C: methyl radical, [CH3] + CC(C=O)O[C]=O | 399
C-H: [CH2]C(=O)OC(C)C=O + hydrogen atom, [H] | 412
C-O: acetyl radical, C[C]=O + CC([O])C=O | 416
C-H: [CH2]C(C=O)OC(C)=O + hydrogen atom, [H] | 430

O=[N+]([O-])C1C=N1:

C-N: O=[N+][O-] + [CH]1C=N1 | 275
C-H: O=[N+]([O-])C1[C]=N1 + hydrogen atom, [H] | 445
C-H: O=[N+]([O-])[C]1C=N1 + hydrogen atom, [H] | 465

CC1CCCc2cc(Cl)c(C=NO)c(NN)c21:

N-N: CC1CCCc2cc(Cl)c(C=NO)c([NH])c21 + amino radical, [NH2] | 208
N-O: CC1CCCc2cc(Cl)c(C=[N])c(NN)c21 + hydroxyl radical, [OH] | 254
C-C: methyl radical, [CH3] + NNc1c2c(cc(Cl)c1C=NO)CCC[CH]2 | 310
N-H: CC1CCCc2cc(Cl)c(C=NO)c([N]N)c21 + hydrogen atom, [H] | 328
C-N: CC1CCCc2cc(Cl)c(C=NO)[c]c21 + [NH]N | 336
N-H: CC1CCCc2cc(Cl)c(C=NO)c(N[NH])c21 + hydrogen atom, [H] | 344
C-H: CC1CC[CH]c2cc(Cl)c(C=NO)c(NN)c21 + hydrogen atom, [H] | 352
O-H: CC1CCCc2cc(Cl)c(C=N[O])c(NN)c21 + hydrogen atom, [H] | 355
C-H: C[C]1CCCc2cc(Cl)c(C=NO)c(NN)c21 + hydrogen atom, [H] | 361
C-Cl: CC1CCCc2c[c]c(C=NO)c(NN)c21 + chlorine atom, [Cl] | 400
C-H: CC1C[CH]Cc2cc(Cl)c(C=NO)c(NN)c21 + hydrogen atom, [H] | 410
C-H: CC1[CH]CCc2cc(Cl)c(C=NO)c(NN)c21 + hydrogen atom, [H] | 416
C-H: [CH2]C1CCCc2cc(Cl)c(C=NO)c(NN)c21 + hydrogen atom, [H] | 423
C-H: CC1CCCc2cc(Cl)c([C]=NO)c(NN)c21 + hydrogen atom, [H] | 428
C-C: CC1CCCc2cc(Cl)[c]c(NN)c21 + [CH]=NO | 458
C-H: CC1CCCc2[c]c(Cl)c(C=NO)c(NN)c21 + hydrogen atom, [H] | 478

CCNC(=O)NCF:

C-C: methyl radical, [CH3] + [CH2]NC(=O)NCF | 354
C-N: ethyl radical, [CH2]C + [NH]C(=O)NCF | 386
C-N: CCN[C]=O + [NH]CF | 394
C-H: C[CH]NC(=O)NCF + hydrogen atom, [H] | 394
C-N: CC[NH] + O=[C]NCF | 401
C-N: CCNC([NH])=O + [CH2]F | 404
C-H: CCNC(=O)N[CH]F + hydrogen atom, [H] | 413
C-H: [CH2]CNC(=O)NCF + hydrogen atom, [H] | 428
N-H: CC[N]C(=O)NCF + hydrogen atom, [H] | 434
N-H: CCNC(=O)[N]CF + hydrogen atom, [H] | 436
C-F: [CH2]NC(=O)NCC + fluorine atom, [F] | 463

CSc1ccncc1C=O:

C-S: methyl radical, [CH3] + O=Cc1cnccc1[S] | 285
C-S: C[S] + O=Cc1[c]ccnc1 | 360
C-H: CSc1ccncc1[C]=O + hydrogen atom, [H] | 373
C-H: [CH2]Sc1ccncc1C=O + hydrogen atom, [H] | 399
C-C: CSc1[c]cncc1 + formyl radical, [CH]=O | 403
C-H: CSc1c[c]ncc1C=O + hydrogen atom, [H] | 449
C-H: CSc1ccn[c]c1C=O + hydrogen atom, [H] | 456
C-H: CSc1[c]cncc1C=O + hydrogen atom, [H] | 471